**Electron affinities of radicals (calculated, gas phase, 298.15 K, ±0.02 eV)**

radical: anion; electron affinity (eV)
- [O]OCC=CCc1ccccc1: [O-]OCC=CCc1ccccc1; 1.590
- CN(CCl)C(=O)[CH]S: CN(CCl)C(=O)[CH-]S; 1.962
- CCc1scnc1[O]: CCc1scnc1[O-]; 2.125
- C=C[CH]S(=O)(=O)NCSC: C=C[CH-]S(=O)(=O)NCSC; 2.220
- Nc1ccc(C(Cl)C[O])cc1: Nc1ccc(C(Cl)C[O-])cc1; 2.391
- CP(C)C(O)(C#N)[CH]C(N)=O: CP(C)C(O)(C#N)[CH-]C(N)=O; 2.581
- CN(CCl)C(=O)C[S]: CN(CCl)C(=O)C[S-]; 2.743
- C=CCS(=O)(=O)[N]CSC: C=CCS(=O)(=O)[N-]CSC; 3.303
- CP(C)C([O])(C#N)CC(N)=O: CP(C)C([O-])(C#N)CC(N)=O; 3.367
- BrC1=Nc2ccccc2[N]1: Brc1nc2ccccc2[n-]1; 3.503
- CP(C)C(O)(C#N)CC([NH])=O: CP(C)C(O)(C#N)CC([NH-])=O; 3.920